A distorted molecule: calculated positions (Å), displacements from the relaxed shape (Å), forces (eV/Å, ±0.009) and work on the way back, half of force times distance (eV); atoms in the order of the SMILES, hydrogens last

**C=C(C)C(=O)CC(=O)COC**

Positions:
C1 0.483 -0.708 2.799
C2 -0.183 0.227 2.078
C3 -0.376 1.569 2.660
C4 -0.697 -0.026 0.727
O5 -1.313 0.851 0.125
C6 -0.543 -1.389 0.115
C7 -1.060 -1.390 -1.369
O8 -1.962 -2.076 -1.703
C9 -0.276 -0.485 -2.323
O10 0.960 -0.166 -1.792
C11 1.532 0.902 -2.539
H12 0.626 -1.753 2.337
H13 0.839 -0.561 3.734
H14 0.010 1.653 3.654
H15 -1.445 1.818 2.675
H16 0.095 2.354 2.010
H17 -1.095 -2.100 0.657
H18 0.536 -1.659 0.113
H19 -0.216 -1.025 -3.301
H20 -0.940 0.383 -2.449
H21 2.533 1.154 -2.072
H22 0.894 1.830 -2.488
H23 1.648 0.617 -3.573

Displacements:
C1 0.016 0.038 0.037
C2 -0.013 0.011 -0.008
C3 0.024 -0.021 0.027
C4 0.020 0.006 0.005
O5 0.007 0.001 -0.017
C6 0.000 0.010 0.028
C7 -0.035 0.002 -0.025
O8 -0.005 -0.011 0.012
C9 0.023 0.002 -0.007
O10 0.000 -0.031 0.004
C11 -0.015 -0.014 -0.008
H12 0.007 -0.020 -0.012
H13 -0.013 0.003 -0.021
H14 0.001 -0.023 0.016
H15 0.019 0.001 0.018
H16 0.031 0.015 0.017
H17 0.023 0.040 0.017
H18 0.024 0.016 0.001
H19 -0.006 -0.018 -0.026
H20 -0.012 -0.016 0.004
H21 0.018 0.031 0.013
H22 -0.029 0.017 -0.004
H23 -0.038 -0.018 0.005

Forces:
C1 -1.355 -2.320 -4.488
C2 1.165 -0.650 1.317
C3 -0.609 1.530 -1.245
C4 -0.804 0.456 -0.584
O5 0.433 -0.347 0.410
C6 1.127 0.673 -1.805
C7 2.430 0.989 1.844
O8 -1.498 -0.919 -0.798
C9 -1.461 -1.012 -0.572
O10 0.480 0.697 -0.168
C11 0.605 1.114 1.249
H12 -0.132 1.760 0.944
H13 0.984 0.588 2.659
H14 0.296 -0.064 0.509
H15 0.228 0.007 0.029
H16 -0.358 -0.665 0.585
H17 -0.690 -0.975 0.690
H18 -0.706 0.061 -0.011
H19 0.105 0.413 0.534
H20 0.313 0.111 -0.075
H21 -1.173 -0.445 -0.636
H22 0.451 -0.921 0.002
H23 0.171 -0.081 -0.389

Work:
C1 0.138
C2 0.016
C3 0.040
C4 0.008
O5 0.002
C6 0.022
C7 0.065
O8 -0.004
C9 0.016
O10 0.011
C11 0.017
H12 0.024
H13 0.033
H14 -0.005
H15 -0.002
H16 0.006
H17 0.022
H18 0.008
H19 0.011
H20 0.003
H21 0.022
H22 0.014
H23 0.003

Sum of the work: 0.470 eV. Energy above the relaxed shape: 0.473 eV